**Tautomeric equilibria (calculated, gas phase, 298.15 K, machine-learned potential, ±0.5 kcal/mol)**

tautomer A: tautomer B, ΔH (A to B) (kcal/mol), ΔG (A to B) (kcal/mol), B at equilibrium (%)
- COC(O)=C1OCC1F: COC(=O)C1OCC1F, -26.5, -25.8, >99
- O=C(O)C(Cc1ccco1)=C1C=CNC=C1: O=C(O)C(Cc1ccco1)c1ccncc1, -12.6, -12.9, >99
- OC(O)=C(Cc1ccco1)c1ccncc1: O=C(O)C(Cc1ccco1)c1ccncc1, -20.9, -21.7, >99
- CCC=C(O)NCSC: CCCC(=O)NCSC, -26.0, -26.2, >99
- CCCC(O)=NCSC: CCCC(=O)NCSC, -13.2, -13.5, >99
- CCc1ccc(C(=N)O)o1: CCc1ccc(C(N)=O)o1, -11.6, -12.4, >99
- CC=C1C=CC(C(=N)O)O1: CCc1ccc(C(N)=O)o1, -26.9, -27.5, >99
- CC=c1ccc(=C(N)O)o1: CCc1ccc(C(N)=O)o1, -33.5, -33.8, >99
- CC=C1C=CC(C(N)=O)O1: CCc1ccc(C(N)=O)o1, -14.1, -14.4, >99